Bond strengths (computed, isolated molecules, 298.15 K, ±0.02 eV):

O=[N+]([O-])c1ccc(-c2ccccc2)nn1

bond	radicals formed	bond dissociation enthalpy (eV)
C-N	O=[N+][O-] + [c]1ccc(-c2ccccc2)nn1	2.842
C-H	O=[N+]([O-])c1c[c]c(-c2ccccc2)nn1 + hydrogen atom ([H])	4.817
C-H	O=[N+]([O-])c1ccc(-c2[c]cccc2)nn1 + hydrogen atom ([H])	4.836
C-H	O=[N+]([O-])c1ccc(-c2c[c]ccc2)nn1 + hydrogen atom ([H])	4.904
C-H	O=[N+]([O-])c1ccc(-c2cc[c]cc2)nn1 + hydrogen atom ([H])	4.905
C-H	O=[N+]([O-])c1[c]cc(-c2ccccc2)nn1 + hydrogen atom ([H])	4.935
C-C	O=[N+]([O-])c1cc[c]nn1 + phenyl radical ([c]1ccccc1)	5.103

COC=Cc1ccc(OC)cc1

bond	radicals formed	bond dissociation enthalpy (eV)
C-O	methyl radical ([CH3]) + COc1ccc(C=C[O])cc1	2.297
C-O	COC=Cc1ccc([O])cc1 + methyl radical ([CH3])	2.590
C-H	[CH2]OC=Cc1ccc(OC)cc1 + hydrogen atom ([H])	4.222
C-H	[CH2]Oc1ccc(C=COC)cc1 + hydrogen atom ([H])	4.223
C-O	methoxy radical (C[O]) + [CH]=Cc1ccc(OC)cc1	4.318
C-O	COC=Cc1cc[c]cc1 + methoxy radical (C[O])	4.408
C-H	COC=[C]c1ccc(OC)cc1 + hydrogen atom ([H])	4.499
C-H	CO[C]=Cc1ccc(OC)cc1 + hydrogen atom ([H])	4.712
C-H	COC=Cc1[c]cc(OC)cc1 + hydrogen atom ([H])	4.835
C-H	COC=Cc1c[c]c(OC)cc1 + hydrogen atom ([H])	4.871
C-C	[CH]=COC + COc1cc[c]cc1	5.090

O=COCS

bond	radicals formed	bond dissociation enthalpy (eV)
C-S	[CH2]OC=O + sulfanyl radical ([SH])	3.222
C-O	[O]C=O + [CH2]S	3.697
S-H	O=COC[S] + hydrogen atom ([H])	3.811
C-H	O=CO[CH]S + hydrogen atom ([H])	4.199
C-O	formyl radical ([CH]=O) + [O]CS	4.291
C-H	O=[C]OCS + hydrogen atom ([H])	4.319